Vibrations (computed, gas phase, harmonic)

Cc1cnc(CN[C@@H]2CCc3ccccc32)nn1, C14H16N4:

Frequencies (harmonic, cm-1): 32, 46, 68, 73, 95, 112, 147, 201, 227, 278, 294, 314, 351, 387, 396, 416, 434, 470, 489, 532, 557, 593, 605, 657, 687, 723, 734, 762, 765, 778, 820, 842, 862, 871, 889, 917, 936, 958, 968, 993, 996, 1008, 1041, 1048, 1066, 1077, 1082, 1100, 1109, 1146, 1168, 1182, 1188, 1226, 1237, 1245, 1276, 1286, 1303, 1307, 1331, 1341, 1351, 1356, 1374, 1381, 1413, 1454, 1477, 1483, 1488, 1492, 1494, 1507, 1515, 1518, 1567, 1616, 1629, 1651, 3044, 3045, 3051, 3055, 3069, 3093, 3111, 3119, 3124, 3155, 3159, 3167, 3174, 3186, 3197, 3521
Zero-point energy: 742.2 kJ/mol
Entropy at 298.15 K (vibrations below 60 cm^-1 counted as 60): 513.8 J/(mol K)
Rotational constants (GHz): 0.645, 0.459, 0.371

CC(=O)[C@@H]1NC[C@@H]2N[C@@H](C(=O)OC3(N(C)C)CCC3)NC[C@@H]2S1, C15H26N4O3S:

Frequencies (harmonic, cm-1): 8, 27, 47, 57, 62, 92, 97, 104, 128, 133, 151, 170, 182, 208, 227, 230, 246, 252, 260, 264, 291, 333, 346, 349, 364, 377, 383, 414, 434, 464, 469, 499, 511, 521, 540, 552, 596, 638, 645, 687, 711, 727, 751, 772, 777, 803, 808, 828, 847, 858, 888, 919, 947, 955, 968, 969, 993, 998, 1003, 1015, 1029, 1041, 1069, 1075, 1080, 1111, 1118, 1128, 1134, 1139, 1164, 1167, 1180, 1189, 1199, 1202, 1218, 1235, 1250, 1254, 1257, 1262, 1269, 1285, 1295, 1297, 1308, 1320, 1328, 1340, 1349, 1363, 1382, 1388, 1395, 1407, 1414, 1443, 1459, 1465, 1467, 1473, 1474, 1480, 1491, 1492, 1498, 1499, 1505, 1506, 1514, 1521, 1532, 1763, 1770, 2970, 2992, 3002, 3025, 3030, 3043, 3052, 3052, 3065, 3084, 3087, 3090, 3090, 3092, 3098, 3103, 3127, 3133, 3134, 3148, 3158, 3160, 3168, 3503, 3517, 3518
Zero-point energy: 1102.6 kJ/mol
Entropy at 298.15 K (vibrations below 60 cm^-1 counted as 60): 662.0 J/(mol K)
Rotational constants (GHz): 0.551, 0.110, 0.105

CC(=O)[C@@H]1NC[C@@H]2N[C@H](C(=O)OC3(N(C)C)CCC3)NC[C@H]2S1, C15H26N4O3S:

Frequencies (harmonic, cm-1): 12, 20, 32, 58, 76, 81, 100, 107, 123, 142, 144, 163, 176, 194, 204, 220, 242, 248, 266, 280, 289, 315, 325, 333, 355, 382, 407, 428, 447, 454, 470, 483, 505, 525, 539, 558, 612, 621, 662, 693, 701, 734, 773, 791, 800, 813, 818, 827, 854, 895, 897, 907, 941, 945, 946, 949, 981, 1008, 1023, 1039, 1054, 1057, 1063, 1082, 1100, 1111, 1118, 1124, 1129, 1136, 1160, 1175, 1184, 1194, 1197, 1207, 1209, 1220, 1251, 1257, 1260, 1265, 1268, 1293, 1300, 1305, 1311, 1332, 1337, 1347, 1360, 1374, 1379, 1387, 1392, 1401, 1408, 1447, 1463, 1469, 1470, 1476, 1487, 1488, 1488, 1489, 1495, 1502, 1508, 1508, 1513, 1514, 1532, 1767, 1777, 2929, 2970, 2994, 2997, 3034, 3045, 3051, 3054, 3068, 3084, 3087, 3089, 3091, 3097, 3104, 3107, 3122, 3140, 3144, 3157, 3163, 3166, 3170, 3490, 3516, 3531
Zero-point energy: 1103.4 kJ/mol
Entropy at 298.15 K (vibrations below 60 cm^-1 counted as 60): 663.6 J/(mol K)
Rotational constants (GHz): 0.546, 0.104, 0.101